# Conformers (calculated, gas phase, atoms numbered as in the SMILES, hydrogens last, ±0.004 eV)

## COC(=O)C[C@@H](CO)C(=O)O

conformer	shape	relative energy (eV)
1	C1-O2-C3-O4 1°; O2-C3-C5-C6 -166°; C3-C5-C6-C7 72°; C5-C6-C7-O8 59°; C6-C7-O8-H20 69°; hydrogen bond O8-H···O10 2.17 Å	0.000
2	C1-O2-C3-O4 1°; O2-C3-C5-C6 -167°; C3-C5-C6-C7 72°; C5-C6-C7-O8 -176°; C6-C7-O8-H20 -69°; hydrogen bond O8-H···O10 2.17 Å	0.047
3	C1-O2-C3-O4 -1°; O2-C3-C5-C6 178°; C3-C5-C6-C7 -68°; C5-C6-C7-O8 -162°; C6-C7-O8-H20 -69°	0.070
4	C1-O2-C3-O4 0°; O2-C3-C5-C6 162°; C3-C5-C6-C7 167°; C5-C6-C7-O8 62°; C6-C7-O8-H20 174°	0.084
5	C1-O2-C3-O4 0°; O2-C3-C5-C6 169°; C3-C5-C6-C7 173°; C5-C6-C7-O8 -61°; C6-C7-O8-H20 -74°	0.085

## C1Cc2[nH]nnc2[C@@H](OC[C@@]23CCC[C@@H]2OCC3)C1

conformer	shape	relative energy (eV)
1	C7-C8-O9-C10 -82°; C8-O9-C10-C11 168°; O9-C10-C11-C12 58°	0.000
2	C7-C8-O9-C10 -70°; C8-O9-C10-C11 173°; O9-C10-C11-C12 -176°	0.015
3	C7-C8-O9-C10 -69°; C8-O9-C10-C11 -180°; O9-C10-C11-C12 -57°	0.036
4	C7-C8-O9-C10 -83°; C8-O9-C10-C11 175°; O9-C10-C11-C12 -62°	0.056
5	C7-C8-O9-C10 -81°; C8-O9-C10-C11 171°; O9-C10-C11-C12 -180°	0.062

## C[C@@H]1C[C@@H](NO)[C@@H]2CCCC[C@@H]2S1

conformer	shape	relative energy (eV)
1	C3-C4-N5-O6 -162°; C4-N5-O6-H22 -127°; C1 on C2 equatorial; N5 on C4 axial; C8 on C7 axial; C11 on C12 equatorial; C4 on C7 equatorial; S13 on C12 axial	0.000
2	C3-C4-N5-O6 -54°; C4-N5-O6-H22 -124°; C1 on C2 equatorial; N5 on C4 axial; C8 on C7 axial; C11 on C12 equatorial; C4 on C7 equatorial; S13 on C12 axial	0.046
3	C3-C4-N5-O6 -167°; C4-N5-O6-H22 52°; C1 on C2 equatorial; N5 on C4 axial; C8 on C7 axial; C11 on C12 equatorial; C4 on C7 equatorial; S13 on C12 axial	0.135
4	C3-C4-N5-O6 74°; C4-N5-O6-H22 -130°; C1 on C2 equatorial; N5 on C4 axial; C8 on C7 axial; C11 on C12 equatorial; C4 on C7 equatorial; S13 on C12 axial	0.137
5	C3-C4-N5-O6 -78°; C4-N5-O6-H22 127°	0.197